**Geometry and vibrations of CSCC(=O)/N=C\CN, C5H10N2OS, computed (gas phase, Å, at the energy minimum)**

19
C5H10N2OS
C 1.8712 -1.3460 0.8317
S 0.3469 -0.8764 1.6705
C 0.5977 0.9139 1.7549
C 0.4812 1.5060 0.3713
O 1.4456 1.7605 -0.3148
N -0.8351 1.7909 -0.0111
C -1.4399 1.1099 -0.8970
C -0.9436 -0.1154 -1.6162
N -1.7180 -1.3106 -1.3005
H 1.8207 -2.4204 0.6745
H 1.9672 -0.8426 -0.1273
H 2.7308 -1.1105 1.4549
H -0.1785 1.3013 2.4101
H 1.5826 1.1277 2.1638
H -2.4575 1.4199 -1.1360
H -1.0021 0.0641 -2.6906
H 0.1011 -0.2961 -1.3741
H -1.6815 -1.4800 -0.3030
H -2.6886 -1.1963 -1.5610

Vibrational wavenumbers, cm⁻¹: 54, 75, 97, 116, 137, 161, 186, 229, 277, 322, 385, 475, 495, 648, 690, 731, 788, 826, 861, 873, 903, 969, 985, 1016, 1048, 1109, 1127, 1215, 1240, 1268, 1351, 1365, 1386, 1424, 1452, 1471, 1484, 1493, 1654, 1723, 1750, 3049, 3061, 3079, 3088, 3131, 3140, 3152, 3152, 3496, 3589
Zero-point energy: 405.5 kJ/mol
Entropy at 298.15 K (vibrations below 60 cm^-1 counted as 60): 431.0 J/(mol K)
Rotational constants (GHz): 1.626, 1.181, 0.882